**Bond dissociation enthalpies, calculated (isolated molecules, 298.15 K, machine-learned potential, ±0.6 kcal/mol)**

O=C1C=CC(=O)C(Oc2ccccc2)=C1

bond	radicals formed	bond dissociation enthalpy (kcal/mol)
C-H	O=C1[C]=C(Oc2ccccc2)C(=O)C=C1 + hydrogen atom, [H]	115.1
C-H	O=C1C=CC(=O)C(Oc2[c]cccc2)=C1 + hydrogen atom, [H]	114.7
C-H	O=C1C=CC(=O)C(Oc2cc[c]cc2)=C1 + hydrogen atom, [H]	113.6
C-H	O=C1[C]=CC(=O)C(Oc2ccccc2)=C1 + hydrogen atom, [H]	113.4
C-H	O=C1C=[C]C(=O)C(Oc2ccccc2)=C1 + hydrogen atom, [H]	113.4
C-H	O=C1C=CC(=O)C(Oc2c[c]ccc2)=C1 + hydrogen atom, [H]	113.1
C-O	[O]C1=CC(=O)C=CC1=O + phenyl radical, [c]1ccccc1	84.3
C-O	O=C1[C]=CC(=O)C=C1 + phenoxy radical, [O]c1ccccc1	82.1

CN(C)CC(O)CC1CC1

bond	radicals formed	bond dissociation enthalpy (kcal/mol)
C-H	CN(C)CC(O)CC1[CH]C1 + hydrogen atom, [H]	108.6
C-H	CN(C)CC(O)C[C]1CC1 + hydrogen atom, [H]	106.7
O-H	CN(C)CC([O])CC1CC1 + hydrogen atom, [H]	104.9
C-C	[CH2]C(O)CN(C)C + [CH]1CC1	99.0
C-H	CN(C)CC(O)[CH]C1CC1 + hydrogen atom, [H]	97.6
C-O	CN(C)C[CH]CC1CC1 + hydroxyl radical, [OH]	96.9
C-H	CN(C)[CH]C(O)CC1CC1 + hydrogen atom, [H]	93.6
C-H	[CH2]N(C)CC(O)CC1CC1 + hydrogen atom, [H]	93.4
C-H	CN(C)C[C](O)CC1CC1 + hydrogen atom, [H]	92.1
C-C	CN(C)C[CH]O + [CH2]C1CC1	82.2
C-N	C[N]C + [CH2]C(O)CC1CC1	81.8
C-C	[CH2]N(C)C + O[CH]CC1CC1	79.7
C-N	methyl radical, [CH3] + C[N]CC(O)CC1CC1	77.9

CS(=O)(=O)OCc1ccc([N+](=O)[O-])cc1

bond	radicals formed	bond dissociation enthalpy (kcal/mol)
C-H	CS(=O)(=O)OCc1c[c]c([N+](=O)[O-])cc1 + hydrogen atom, [H]	115.7
C-H	CS(=O)(=O)OCc1[c]cc([N+](=O)[O-])cc1 + hydrogen atom, [H]	113.7
C-H	[CH2]S(=O)(=O)OCc1ccc([N+](=O)[O-])cc1 + hydrogen atom, [H]	105.3
C-C	[CH2]OS(C)(=O)=O + O=[N+]([O-])c1cc[c]cc1	102.4
C-H	CS(=O)(=O)O[CH]c1ccc([N+](=O)[O-])cc1 + hydrogen atom, [H]	85.5
O-S	C[S](=O)=O + [O]Cc1ccc([N+](=O)[O-])cc1	80.3
C-S	methyl radical, [CH3] + O=[N+]([O-])c1ccc(CO[S](=O)=O)cc1	78.2
C-O	CS([O])(=O)=O + [CH2]c1ccc([N+](=O)[O-])cc1	73.1
C-N	CS(=O)(=O)OCc1cc[c]cc1 + O=[N+][O-]	71.6